# Acidities of CN=C(C)S(C)(=O)=O (computed, isolated molecules, 298.15 K, ±1.9 kJ/mol)

ion formed,atom,deprotonation enthalpy (kJ/mol)
[CH2-]S(=O)(=O)C(C)=NC,C,1511.1